Bond strengths of CS(=O)(=O)C1CCCC(F)O1, calculated (gas phase, 298.15 K, some bonds left out, machine-learned potential, ±0.5 kcal/mol):

bond: radicals formed; bond dissociation enthalpy (kcal/mol)
- C-S: C[S](=O)=O + FC1CCC[CH]O1; 68.5
- C-S: [CH3] (methyl radical) + O=[S](=O)C1CCCC(F)O1; 72.8
- C-H: CS(=O)(=O)[C]1CCCC(F)O1 + [H] (hydrogen atom); 96.2
- C-H: CS(=O)(=O)C1C[CH]CC(F)O1 + [H] (hydrogen atom); 99.9
- C-H: CS(=O)(=O)C1CCC[C](F)O1 + [H] (hydrogen atom); 100.0
- C-H: CS(=O)(=O)C1CC[CH]C(F)O1 + [H] (hydrogen atom); 101.2
- C-H: [CH2]S(=O)(=O)C1CCCC(F)O1 + [H] (hydrogen atom); 104.8
- C-F: CS(=O)(=O)C1CCC[CH]O1 + [F] (fluorine atom); 118.5